Conformers, computed (isolated molecules, atoms numbered as in the SMILES, hydrogens last, from a machine-learned potential, ±0.004 eV):

CC(=O)NCOC(=O)OCC(C)C

conformer	shape	energy above the lowest (eV)
1	C1-C2-N4-C5 172°; C2-N4-C5-O6 -91°; N4-C5-O6-C7 -68°; C5-O6-C7-O8 1°; O6-C7-O9-C10 -180°	0.000
2	C1-C2-N4-C5 175°; C2-N4-C5-O6 -92°; N4-C5-O6-C7 -68°; C5-O6-C7-O8 1°; O6-C7-O9-C10 -180°	0.001
3	C1-C2-N4-C5 174°; C2-N4-C5-O6 -92°; N4-C5-O6-C7 -68°; C5-O6-C7-O8 0°; O6-C7-O9-C10 178°	0.021
4	C1-C2-N4-C5 174°; C2-N4-C5-O6 -89°; N4-C5-O6-C7 -68°; C5-O6-C7-O8 0°; O6-C7-O9-C10 0°	0.095
5	C1-C2-N4-C5 174°; C2-N4-C5-O6 -90°; N4-C5-O6-C7 -67°; C5-O6-C7-O8 0°; O6-C7-O9-C10 0°	0.106

CS[C@H]1NCO[C@H](C(=O)OCS(N)(=O)=O)[C@]1(C)N(C)C

conformer	shape	energy above the lowest (eV)
1	C1-S2-C3-N4 70°; O6-C7-C8-O9 -57°; C7-C8-O10-C11 177°; C8-O10-C11-S12 -91°; O10-C11-S12-N13 57°; S2 on C3 equatorial; C8 on C7 axial; C17 on C16 axial; N18 on C16 equatorial; hydrogen bond N13-H···N18 2.03 Å	0.000
2	C1-S2-C3-N4 52°; O6-C7-C8-O9 -18°; C7-C8-O10-C11 171°; C8-O10-C11-S12 -90°; O10-C11-S12-N13 59°; S2 on C3 axial; C8 on C7 equatorial; C17 on C16 equatorial; N18 on C16 axial; hydrogen bond N13-H···N18 1.96 Å	0.052
3	C1-S2-C3-N4 105°; O6-C7-C8-O9 -58°; C7-C8-O10-C11 177°; C8-O10-C11-S12 -91°; O10-C11-S12-N13 57°; S2 on C3 equatorial; C8 on C7 axial; C17 on C16 axial; N18 on C16 equatorial; hydrogen bond N13-H···N18 2.03 Å	0.220
4	C1-S2-C3-N4 59°; O6-C7-C8-O9 -3°; C7-C8-O10-C11 -171°; C8-O10-C11-S12 104°; O10-C11-S12-N13 -56°; S2 on C3 axial; C8 on C7 equatorial; C17 on C16 equatorial; N18 on C16 axial	0.280
5	C1-S2-C3-N4 66°; O6-C7-C8-O9 -16°; C7-C8-O10-C11 -179°; C8-O10-C11-S12 106°; O10-C11-S12-N13 -171°	0.378

CS[C@H]1NCO[C@H](C(=O)OCS(N)(=O)=O)[C@@]1(C)N(C)C

conformer	shape	energy above the lowest (eV)
1	C1-S2-C3-N4 67°; O6-C7-C8-O9 -51°; C7-C8-O10-C11 -179°; C8-O10-C11-S12 -108°; O10-C11-S12-N13 68°; S2 on C3 equatorial; C8 on C7 axial; C17 on C16 equatorial; N18 on C16 axial	0.000
2	C1-S2-C3-N4 47°; O6-C7-C8-O9 -82°; C7-C8-O10-C11 -173°; C8-O10-C11-S12 100°; O10-C11-S12-N13 60°; S2 on C3 axial; C8 on C7 equatorial; C17 on C16 axial; N18 on C16 equatorial	0.024
3	C1-S2-C3-N4 67°; O6-C7-C8-O9 -50°; C7-C8-O10-C11 171°; C8-O10-C11-S12 -153°; O10-C11-S12-N13 -58°; S2 on C3 equatorial; C8 on C7 axial; C17 on C16 equatorial; N18 on C16 axial	0.026
4	C1-S2-C3-N4 133°; O6-C7-C8-O9 141°; C7-C8-O10-C11 178°; C8-O10-C11-S12 72°; O10-C11-S12-N13 -105°; S2 on C3 axial; C8 on C7 equatorial; C17 on C16 axial; N18 on C16 equatorial; hydrogen bond N13-H···O9 2.28 Å	0.206
5	C1-S2-C3-N4 77°; O6-C7-C8-O9 -16°; C7-C8-O10-C11 179°; C8-O10-C11-S12 72°; O10-C11-S12-N13 -98°; hydrogen bond N13-H···O9 2.15 Å	0.221

CS[C@H]1NCO[C@@H](C(=O)OCS(N)(=O)=O)[C@]1(C)N(C)C

conformer	shape	energy above the lowest (eV)
1	C1-S2-C3-N4 65°; O6-C7-C8-O9 54°; C7-C8-O10-C11 -171°; C8-O10-C11-S12 95°; O10-C11-S12-N13 -57°; S2 on C3 equatorial; C8 on C7 equatorial; C17 on C16 axial; N18 on C16 equatorial; hydrogen bond N13-H···N18 2.00 Å	0.000
2	C1-S2-C3-N4 142°; O6-C7-C8-O9 -151°; C7-C8-O10-C11 179°; C8-O10-C11-S12 -103°; O10-C11-S12-N13 -63°; S2 on C3 equatorial; C8 on C7 equatorial; C17 on C16 axial; N18 on C16 equatorial	0.418
3	C1-S2-C3-N4 65°; O6-C7-C8-O9 -158°; C7-C8-O10-C11 178°; C8-O10-C11-S12 -75°; O10-C11-S12-N13 97°; hydrogen bond N13-H···O9 2.17 Å	0.432
4	C1-S2-C3-N4 67°; O6-C7-C8-O9 -20°; C7-C8-O10-C11 166°; C8-O10-C11-S12 -109°; O10-C11-S12-N13 -62°; S2 on C3 equatorial; C8 on C7 equatorial; C17 on C16 axial; N18 on C16 equatorial	0.487
5	C1-S2-C3-N4 66°; O6-C7-C8-O9 -145°; C7-C8-O10-C11 -172°; C8-O10-C11-S12 97°; O10-C11-S12-N13 59°	0.534